One bond to hydrogen stretched or pressed: calculated positions (Å) and forces (eV/Å, ±0.009); atoms in the order of the SMILES, hydrogens last

molecule             bond    relaxed length (Å)  length (Å)  force on H, away from its neighbour (eV/Å)  energy above the relaxed shape (eV)
OCCCC(=S)OCc1ccccc1  C3–H18  1.092               0.960       6.327                                       0.365

OCCCC(=S)OCc1ccccc1

atom  x (Å)   y (Å)   z (Å)   Fx (eV/Å)  Fy (eV/Å)  Fz (eV/Å)
O1    -2.556  -0.476  0.019   0.010      -0.044     -0.008
C2    -1.906  0.121   -1.093  -0.072     -0.012     0.125
C3    -2.147  1.620   -1.177  -3.125     -2.216     4.624
C4    -1.750  2.376   0.100   -0.055     -0.049     0.094
C5    -0.331  2.073   0.486   -0.032     0.004      -0.013
S6    0.968   2.815   -0.162  0.010      0.001      0.003
O7    -0.309  1.082   1.386   0.001      0.013      0.008
C8    0.961   0.515   1.796   0.004      -0.015     -0.028
C9    1.340   -0.614  0.887   0.027      -0.005     -0.019
C10   0.626   -1.812  0.945   0.004      0.016      0.021
C11   0.938   -2.859  0.089   0.010      -0.036     -0.024
C12   1.977   -2.722  -0.827  -0.026     0.042      0.031
C13   2.698   -1.535  -0.883  0.026      -0.022     -0.027
C14   2.380   -0.482  -0.033  -0.047     -0.003     0.042
H15   -2.043  -0.249  0.798   -0.004     0.009      -0.012
H16   -2.309  -0.364  -1.980  0.001      -0.001     0.003
H17   -0.832  -0.091  -1.063  -0.001     -0.002     -0.010
H18   -1.648  1.973   -1.917  3.291      2.333      -4.874
H19   -3.205  1.807   -1.362  -0.050     -0.042     0.075
H20   -2.407  2.086   0.919   0.013      0.021      0.001
H21   -1.844  3.445   -0.069  0.003      -0.002     -0.007
H22   0.770   0.163   2.805   -0.003     -0.001     0.022
H23   1.712   1.301   1.805   0.008      0.009      -0.003
H24   -0.178  -1.923  1.662   -0.003     -0.001     -0.011
H25   0.375   -3.781  0.138   0.004      0.012      0.001
H26   2.222   -3.538  -1.491  0.009      -0.009     -0.014
H27   3.506   -1.426  -1.593  -0.007     0.001      0.005
H28   2.925   0.450   -0.085  0.003      0.001      -0.004